## Conformers, calculated (gas phase, atoms numbered as in the SMILES, hydrogens last, machine-learned potential, ±0.1 kcal/mol)

### CN(C)[C@@H]1CN(C#CN2[C@@H]3CCO[C@@H]32)C[C@]2(C(F)F)CCCC[C@@H]12

conformer,shape,relative energy (kcal/mol)
1,C1-N2-C4-C5 -69°; C15-C16-C17-F18 -68°; C15 on C16 equatorial; C17 on C16 axial; C4 on C24 equatorial,0.00
2,C1-N2-C4-C5 59°; C15-C16-C17-F18 -68°; C15 on C16 equatorial; C17 on C16 axial; C4 on C24 equatorial,0.08
3,C1-N2-C4-C5 -70°; C15-C16-C17-F18 -68°; C15 on C16 equatorial; C17 on C16 axial; C4 on C24 equatorial,0.15
4,C1-N2-C4-C5 80°; C15-C16-C17-F18 175°; C15 on C16 equatorial; C17 on C16 axial; C4 on C24 equatorial,0.30
5,C1-N2-C4-C5 -71°; C15-C16-C17-F18 -58°; C15 on C16 equatorial; C17 on C16 axial; C4 on C24 equatorial,0.95

### CN(C)[C@@H]1CN(C#CN2[C@@H]3CCO[C@@H]32)C[C@]2(C(F)F)CCCC[C@H]12

conformer,shape,relative energy (kcal/mol)
1,C1-N2-C4-C5 179°; C15-C16-C17-F18 -177°,0.00
2,C1-N2-C4-C5 -56°; C15-C16-C17-F18 61°; C15 on C16 axial; C17 on C16 equatorial; C4 on C24 equatorial,1.29
3,C1-N2-C4-C5 31°; C15-C16-C17-F18 -177°,2.13
4,C1-N2-C4-C5 -56°; C15-C16-C17-F18 -49°,2.45
5,C1-N2-C4-C5 28°; C15-C16-C17-F18 68°,4.87

### C=C(C)C#CCc1ccc([N+](=O)[O-])cc1

conformer,shape,relative energy (kcal/mol)
1,C5-C6-C7-C8 173°; C9-C10-N11-O12 -180°,0.00
2,C5-C6-C7-C8 89°; C9-C10-N11-O12 180°,0.62
3,C5-C6-C7-C8 -94°; C9-C10-N11-O12 180°,0.66
4,C5-C6-C7-C8 -90°; C9-C10-N11-O12 0°,0.66
5,C5-C6-C7-C8 93°; C9-C10-N11-O12 180°,0.70

### CC[C@@]1(S(=O)(=O)Nc2nc[nH]n2)CC[C@@H](C(F)F)C[C@@H]1C(F)F

conformer,shape,relative energy (kcal/mol)
1,C1-C2-C3-S4 169°; C2-C3-S4-O5 174°; C3-S4-N7-C8 106°; S4-N7-C8-N9 133°; C14-C15-C16-F17 -60°; C2 on C3 equatorial; S4 on C3 axial; C16 on C15 axial; C21 on C20 equatorial,0.00
2,C1-C2-C3-S4 -79°; C2-C3-S4-O5 -180°; C3-S4-N7-C8 114°; S4-N7-C8-N9 -63°; C14-C15-C16-F17 -58°; C2 on C3 axial; S4 on C3 equatorial; C16 on C15 equatorial; C21 on C20 axial,0.81
3,C1-C2-C3-S4 -75°; C2-C3-S4-O5 -165°; C3-S4-N7-C8 110°; S4-N7-C8-N9 126°; C14-C15-C16-F17 -175°; C2 on C3 equatorial; S4 on C3 axial; C16 on C15 axial; C21 on C20 equatorial,1.10
4,C1-C2-C3-S4 78°; C2-C3-S4-O5 -58°; C3-S4-N7-C8 108°; S4-N7-C8-N9 128°; C14-C15-C16-F17 -58°; C2 on C3 axial; S4 on C3 equatorial; C16 on C15 equatorial; C21 on C20 axial,2.22
5,C1-C2-C3-S4 91°; C2-C3-S4-O5 -175°; C3-S4-N7-C8 110°; S4-N7-C8-N9 -56°; C14-C15-C16-F17 65°; C2 on C3 axial; S4 on C3 equatorial; C16 on C15 equatorial; C21 on C20 axial,2.35

### CC[C@@]1(S(=O)(=O)Nc2nc[nH]n2)CC[C@@H](C(F)F)C[C@H]1C(F)F

conformer,shape,relative energy (kcal/mol)
1,C1-C2-C3-S4 -75°; C2-C3-S4-O5 -60°; C3-S4-N7-C8 105°; S4-N7-C8-N9 133°; C14-C15-C16-F17 58°; C2 on C3 axial; S4 on C3 equatorial; C16 on C15 equatorial; C21 on C20 equatorial,0.00
2,C1-C2-C3-S4 -73°; C2-C3-S4-O5 -165°; C3-S4-N7-C8 105°; S4-N7-C8-N9 132°; C14-C15-C16-F17 -177°; C2 on C3 axial; S4 on C3 equatorial; C16 on C15 equatorial; C21 on C20 equatorial,1.83
3,C1-C2-C3-S4 39°; C2-C3-S4-O5 61°; C3-S4-N7-C8 104°; S4-N7-C8-N9 135°; C14-C15-C16-F17 -177°; C2 on C3 axial; S4 on C3 equatorial; C16 on C15 equatorial; C21 on C20 equatorial,2.58
4,C1-C2-C3-S4 -76°; C2-C3-S4-O5 62°; C3-S4-N7-C8 110°; S4-N7-C8-N9 122°; C14-C15-C16-F17 -60°; C2 on C3 axial; S4 on C3 equatorial; C16 on C15 equatorial; C21 on C20 equatorial,4.06
5,C1-C2-C3-S4 -169°; C2-C3-S4-O5 -65°; C3-S4-N7-C8 -111°; S4-N7-C8-N9 -124°; C14-C15-C16-F17 58°; C2 on C3 axial; S4 on C3 equatorial; C16 on C15 equatorial; C21 on C20 equatorial,4.19

### CC[C@@]1(S(=O)(=O)Nc2nc[nH]n2)CC[C@H](C(F)F)C[C@@H]1C(F)F

conformer,shape,relative energy (kcal/mol)
1,C1-C2-C3-S4 169°; C2-C3-S4-O5 175°; C3-S4-N7-C8 108°; S4-N7-C8-N9 127°; C14-C15-C16-F17 60°; C2 on C3 equatorial; S4 on C3 axial; C16 on C15 equatorial; C21 on C20 equatorial,0.00
2,C1-C2-C3-S4 169°; C2-C3-S4-O5 169°; C3-S4-N7-C8 -108°; S4-N7-C8-N9 -129°; C14-C15-C16-F17 177°; C2 on C3 equatorial; S4 on C3 axial; C16 on C15 equatorial; C21 on C20 equatorial,0.46
3,C1-C2-C3-S4 -74°; C2-C3-S4-O5 -59°; C3-S4-N7-C8 112°; S4-N7-C8-N9 130°; C14-C15-C16-F17 59°; C2 on C3 equatorial; S4 on C3 axial; C16 on C15 equatorial; C21 on C20 equatorial,2.54
4,C1-C2-C3-S4 169°; C2-C3-S4-O5 -82°; C3-S4-N7-C8 -108°; S4-N7-C8-N9 57°; C14-C15-C16-F17 59°; C2 on C3 equatorial; S4 on C3 axial; C16 on C15 equatorial; C21 on C20 equatorial,2.81
5,C1-C2-C3-S4 176°; C2-C3-S4-O5 61°; C3-S4-N7-C8 112°; S4-N7-C8-N9 -59°; C14-C15-C16-F17 60°; C2 on C3 equatorial; S4 on C3 axial; C16 on C15 equatorial; C21 on C20 equatorial,3.76